**Calculated enthalpies of isomers (gas phase, 298.15 K)**

C12H15N5O6S (±4 kJ/mol)

isomer: enthalpy above the lowest of these (kJ/mol)
CS(=O)(=O)c1nc(C(N)=O)cnc1NC(=O)[C@H]1CC[C@@H](/C=N/O)O1: 56.2
CC(=O)OC(=O)/C(N)=C(\O)[C@]1(COC(=O)CN)Cc2snnc2N1: 0.0

C10H13BrClP (±2 kJ/mol)

CP(C)C[C@H](Br)c1ccc(Cl)cc1: 0.2
CP(C)[C@H](Br)Cc1ccc(Cl)cc1: 0.0

C6H11NO2 (±1.7 kJ/mol)

O=C(CC1CCC1)NO: 234.2
C=COC(=O)CN(C)C: 149.3
C=CCC(=O)NCOC: 117.6
C=CCC(=O)OCCN: 99.6
C=CCCC(=O)OCN: 79.7
CCC(=O)NCC(C)=O: 0.0

C9H10O (±1.9 kJ/mol)

C#C[C@H]1C[C@H]1/C=C/[C@@H]1CO1: 325.4
C#CC/C=C/[C@H]1C[C@@H]1C=O: 224.8
C#C/C=C(/C(C)=O)C1CC1: 199.9
C=C[C@H]1C[C@H]1c1ccco1: 103.6
c1ccc([C@H]2CCO2)cc1: 12.7
O[C@H]1C[C@@H]1c1ccccc1: 0.0